Isomers, calculated (isolated molecules, 298.15 K):

C14H22N2O3Si (±4 kJ/mol)

| isomer | enthalpy above the lowest of these (kJ/mol) |
| --- | --- |
| C#C[C@](COC)(O[Si](C)(C)C)c1[nH]nc(C(C)=O)c1C | 208 |
| C=Cc1cc(C)nc([C@H](N[Si](C)(C)C)OCC(=O)O)c1 | 0 |

C12H11NO3S (±1.1 kJ/mol)

| isomer | enthalpy above the lowest of these (kJ/mol) |
| --- | --- |
| CS(=O)(=O)[C@H](C=O)/C=C\c1ccc(C#N)cc1 | 6 |
| CS(=O)(=O)[C@H](C=O)/C=C/c1ccc(C#N)cc1 | 0 |

C14H13ClO2 (±3 kJ/mol)

| isomer | enthalpy above the lowest of these (kJ/mol) |
| --- | --- |
| C=C/C=C(/C(=O)CC(C)=O)c1ccc(Cl)cc1 | 5 |
| C=C/C=C(\CC(C)=O)C(=O)c1ccc(Cl)cc1 | 0 |

C4H7NO3S (±1.7 kJ/mol)

| isomer | enthalpy above the lowest of these (kJ/mol) |
| --- | --- |
| C[S@](=O)C[C@H](C=O)N=O | 209 |
| CS(=O)(=O)C1=NOCC1 | 99 |
| C[S@](=O)[C@H]1N[C@@H]1C(=O)O | 0 |

C12H13NO (±1 kJ/mol)

| isomer | enthalpy above the lowest of these (kJ/mol) |
| --- | --- |
| CC(C)[C@H]1O[C@H]1c1ccc(C#N)cc1 | 3 |
| CC(C)[C@H]1O[C@@H]1c1ccc(C#N)cc1 | 0 |

C13H14FNO (±1.1 kJ/mol)

| isomer | enthalpy above the lowest of these (kJ/mol) |
| --- | --- |
| C#CCC/C(=N/Cc1ccc(F)cc1)OC | 17 |
| C#CCC/C(=N\Cc1ccc(F)cc1)OC | 0 |

C14H18O2 (±1.1 kJ/mol)

| isomer | enthalpy above the lowest of these (kJ/mol) |
| --- | --- |
| C=C(CO/C=C/C(C)C)Oc1ccccc1 | 1 |
| C=C(CO/C=C\C(C)C)Oc1ccccc1 | 0 |

C11H14F6O4 (±1.3 kJ/mol)

| isomer | enthalpy above the lowest of these (kJ/mol) |
| --- | --- |
| COC(=O)C(F)(F)[C@H]1CC[C@@](O)(OC(F)(F)F)C[C@H](F)C1 | 3 |
| COC(=O)C(F)(F)[C@H]1CC[C@](O)(OC(F)(F)F)C[C@H](F)C1 | 3 |
| COC(=O)C(F)(F)[C@H]1CC[C@](O)(OC(F)(F)F)C[C@@H](F)C1 | 2 |
| COC(=O)C(F)(F)[C@H]1CC[C@@](O)(OC(F)(F)F)C[C@@H](F)C1 | 0 |